Tautomers, computed (gas phase, 298.15 K, from a machine-learned potential, ±0.5 kcal/mol):

tautomer A	tautomer B	ΔH (A to B) (kcal/mol)	ΔG (A to B) (kcal/mol)
C=CC(=O)CS(C)(=O)=O	C=CC(O)=CS(C)(=O)=O	1.9	2.5
CSc1cccc(OC(C)=O)n1	C=C(O)Oc1cccc(SC)n1	21.2	22.5